# Calculated tautomers (isolated molecules, 298.15 K, ±0.7 kcal/mol)

| tautomer A | tautomer B | ΔH (A to B) (kcal/mol) | ΔG (A to B) (kcal/mol) |
| --- | --- | --- | --- |
| CC1C2C(=O)SC=C2OC1N(O)C(=O)O | CC1c2c(csc2O)OC1N(O)C(=O)O | 5.0 | 3.9 |